Computed vibrations (isolated molecules, harmonic):

C[Si](C)(C)[C@H]1C[C@H](Cl)[C@H]2CCS[C@H]2S[C@@H]1C=O, C12H21ClOS2Si:

Vibrational wavenumbers, cm⁻¹: 16, 43, 58, 66, 72, 110, 133, 148, 154, 157, 164, 180, 185, 190, 200, 213, 227, 232, 242, 270, 291, 323, 362, 383, 416, 437, 517, 553, 589, 598, 650, 667, 680, 698, 702, 706, 710, 751, 760, 776, 794, 818, 858, 862, 870, 877, 884, 907, 940, 989, 996, 1018, 1029, 1050, 1094, 1120, 1134, 1154, 1175, 1182, 1199, 1205, 1228, 1266, 1275, 1288, 1292, 1294, 1301, 1307, 1322, 1329, 1336, 1368, 1383, 1402, 1406, 1453, 1459, 1460, 1470, 1473, 1476, 1488, 1502, 1507, 1765, 2944, 2986, 3010, 3024, 3025, 3025, 3026, 3042, 3050, 3069, 3088, 3102, 3103, 3105, 3107, 3109, 3111, 3112, 3115, 3118, 3132
Zero-point energy: 194.5 kcal/mol
Entropy at 298.15 K (vibrations below 60 cm^-1 counted as 60): 618.9 J/(mol K)
Rotational constants (GHz): 0.431, 0.261, 0.207

C[Si](C)(C)[C@H]1C[C@@H](Cl)[C@H]2CCS[C@H]2S[C@@H]1C=O, C12H21ClOS2Si:

Vibrational wavenumbers, cm⁻¹: 20, 37, 62, 72, 93, 101, 125, 132, 158, 162, 180, 187, 200, 209, 225, 228, 240, 244, 251, 284, 300, 304, 338, 349, 397, 432, 488, 576, 599, 619, 645, 681, 690, 697, 704, 711, 714, 725, 767, 772, 787, 802, 852, 862, 868, 875, 878, 897, 960, 975, 995, 1015, 1039, 1052, 1084, 1116, 1118, 1147, 1160, 1171, 1196, 1212, 1234, 1252, 1283, 1289, 1291, 1299, 1304, 1307, 1334, 1339, 1369, 1375, 1387, 1406, 1410, 1456, 1460, 1461, 1470, 1475, 1478, 1488, 1496, 1500, 1772, 2957, 3023, 3027, 3028, 3030, 3040, 3044, 3049, 3062, 3062, 3074, 3099, 3100, 3102, 3105, 3110, 3113, 3113, 3119, 3130, 3151
Zero-point energy: 194.8 kcal/mol
Entropy at 298.15 K (vibrations below 60 cm^-1 counted as 60): 614.4 J/(mol K)
Rotational constants (GHz): 0.409, 0.257, 0.199

C=C(C)C/C=C\Br, C6H9Br:

Vibrational wavenumbers, cm⁻¹: 34, 56, 169, 182, 191, 365, 408, 424, 499, 548, 676, 705, 735, 848, 914, 933, 948, 992, 1019, 1058, 1073, 1184, 1258, 1299, 1325, 1354, 1416, 1452, 1480, 1490, 1500, 1668, 1707, 3032, 3047, 3094, 3098, 3130, 3142, 3152, 3230, 3231
Zero-point energy: 83.0 kcal/mol
Entropy at 298.15 K (vibrations below 60 cm^-1 counted as 60): 386.9 J/(mol K)
Rotational constants (GHz): 4.170, 0.779, 0.713